Heats of reaction (computed, isolated molecules, 298.15 K, ±0.8 kcal/mol):

{"reaction": "C#Cc1cccc(C=CCC(F)(F)F)c1 + ClCl (chlorine) → C#Cc1ccc(Cl)c(C=CCC(F)(F)F)c1 + Cl (hydrogen chloride)", "heat_of_reaction_kcal_per_mol": -28.7, "delta_g_kcal_per_mol": -28.0}
{"reaction": "C#Cc1cccc(C=CCC(F)(F)F)c1 + Cl (hydrogen chloride) → C#Cc1cccc(CC(Cl)CC(F)(F)F)c1", "heat_of_reaction_kcal_per_mol": -11.4, "delta_g_kcal_per_mol": 0.4}
{"reaction": "C#Cc1cccc(C=CCC(F)(F)F)c1 + Br (hydrogen bromide) → C#Cc1cccc(CC(Br)CC(F)(F)F)c1", "heat_of_reaction_kcal_per_mol": -13.2, "delta_g_kcal_per_mol": -1.2}
{"reaction": "C#Cc1cccc(C=CCC(F)(F)F)c1 + C=CC=C (1,3-butadiene) → C#Cc1cccc(C2CC=CCC2CC(F)(F)F)c1", "heat_of_reaction_kcal_per_mol": -37.5, "delta_g_kcal_per_mol": -22.0}
{"reaction": "COC(=O)c1cnc(NC(C)=O)nc1 + ClCl (chlorine) → CC(=O)Nc1ncc(C(=O)OCCl)cn1 + Cl (hydrogen chloride)", "heat_of_reaction_kcal_per_mol": -27.6, "delta_g_kcal_per_mol": -26.7}
{"reaction": "COC(=O)c1cnc(NC(C)=O)nc1 + ClCl (chlorine) → COC(=O)c1cnc(NC(=O)CCl)nc1 + Cl (hydrogen chloride)", "heat_of_reaction_kcal_per_mol": -23.4, "delta_g_kcal_per_mol": -22.5}
{"reaction": "COC(=O)c1cnc(NC(C)=O)nc1 + O (water) → CC(=O)O (acetic acid) + COC(=O)c1cnc(N)nc1", "heat_of_reaction_kcal_per_mol": -3.8, "delta_g_kcal_per_mol": -6.1}
{"reaction": "COC(=O)c1cnc(NC(C)=O)nc1 + C (methane) → CC(=O)Nc1ncc(C)cn1 + COC=O (methyl formate)", "heat_of_reaction_kcal_per_mol": 9.3, "delta_g_kcal_per_mol": 6.3}
{"reaction": "O=C(CF)CCF + ClCl (chlorine) → O=C(CF)C(Cl)CF + Cl (hydrogen chloride)", "heat_of_reaction_kcal_per_mol": -25.2, "delta_g_kcal_per_mol": -24.3}
{"reaction": "O=C(CF)CCF + CN (methylamine) → CN=C(CF)CCF + O (water)", "heat_of_reaction_kcal_per_mol": -0.9, "delta_g_kcal_per_mol": 0.4}
{"reaction": "O=C(CF)CCF + [H][H] (hydrogen) → OC(CF)CCF", "heat_of_reaction_kcal_per_mol": -18.2, "delta_g_kcal_per_mol": -8.6}
{"reaction": "O=C(CF)CCF + C#N (hydrogen cyanide) → N#CC(O)(CF)CCF", "heat_of_reaction_kcal_per_mol": -12.5, "delta_g_kcal_per_mol": -0.4}